Calculated bond strengths (gas phase, 298.15 K, ±2 kJ/mol)

CC(=O)OCOC(=O)c1cccc(C)c1:

bond: radicals formed | bond dissociation enthalpy (kJ/mol)
C-H: CC(=O)OCOC(=O)c1[c]ccc(C)c1 + hydrogen atom, [H] | 478
C-H: CC(=O)OCOC(=O)c1[c]c(C)ccc1 + hydrogen atom, [H] | 476
C-H: CC(=O)OCOC(=O)c1c[c]cc(C)c1 + hydrogen atom, [H] | 472
C-H: CC(=O)OCOC(=O)c1cc[c]c(C)c1 + hydrogen atom, [H] | 471
C-C: CC(=O)OCO[C]=O + Cc1c[c]ccc1 | 452
C-C: CC(=O)OCOC(=O)c1c[c]ccc1 + methyl radical, [CH3] | 434
C-H: CC(=O)O[CH]OC(=O)c1cccc(C)c1 + hydrogen atom, [H] | 421
C-H: [CH2]C(=O)OCOC(=O)c1cccc(C)c1 + hydrogen atom, [H] | 412
C-O: CC(=O)OC[O] + Cc1cccc([C]=O)c1 | 405
C-O: acetyl radical, C[C]=O + Cc1cccc(C(=O)OC[O])c1 | 405
C-C: methyl radical, [CH3] + Cc1cccc(C(=O)OCO[C]=O)c1 | 397
C-H: [CH2]c1cccc(C(=O)OCOC(C)=O)c1 + hydrogen atom, [H] | 377
C-O: [CH2]OC(C)=O + Cc1cccc(C([O])=O)c1 | 376
C-O: CC([O])=O + [CH2]OC(=O)c1cccc(C)c1 | 375

CSc1cccc(C=CCS)c1:

C-C: CSc1c[c]ccc1 + [CH]=CCS | 489
C-H: CSc1cc[c]c(C=CCS)c1 + hydrogen atom, [H] | 472
C-H: CSc1[c]ccc(C=CCS)c1 + hydrogen atom, [H] | 471
C-H: CSc1c[c]cc(C=CCS)c1 + hydrogen atom, [H] | 470
C-H: CSc1[c]c(C=CCS)ccc1 + hydrogen atom, [H] | 466
C-H: CSc1cccc(C=[C]CS)c1 + hydrogen atom, [H] | 460
C-H: CSc1cccc([C]=CCS)c1 + hydrogen atom, [H] | 436
C-C: [CH]=Cc1cccc(SC)c1 + [CH2]S | 398
C-H: [CH2]Sc1cccc(C=CCS)c1 + hydrogen atom, [H] | 393
S-H: CSc1cccc(C=CC[S])c1 + hydrogen atom, [H] | 368
C-S: C[S] + SCC=Cc1c[c]ccc1 | 361
C-H: CSc1cccc(C=C[CH]S)c1 + hydrogen atom, [H] | 334
C-S: methyl radical, [CH3] + [S]c1cccc(C=CCS)c1 | 282
C-S: [CH2]C=Cc1cccc(SC)c1 + sulfanyl radical, [SH] | 234

CN(C)CC=CC#N:

C-C: [CH]=CCN(C)C + [C]#N | 557
C-H: CN(C)C[C]=CC#N + hydrogen atom, [H] | 463
C-H: CN(C)CC=[C]C#N + hydrogen atom, [H] | 448
C-C: [CH2]N(C)C + [CH]=CC#N | 404
C-H: [CH2]N(C)CC=CC#N + hydrogen atom, [H] | 390
C-N: methyl radical, [CH3] + C[N]CC=CC#N | 329
C-H: CN(C)[CH]C=CC#N + hydrogen atom, [H] | 305
C-N: C[N]C + [CH2]C=CC#N | 263

CP(C)(=O)Cc1ccc(N)cc1:

C-H: CP(C)(=O)Cc1c[c]c(N)cc1 + hydrogen atom, [H] | 474
C-H: CP(C)(=O)Cc1[c]cc(N)cc1 + hydrogen atom, [H] | 470
C-C: [CH2]P(C)(C)=O + Nc1cc[c]cc1 | 440
C-N: CP(C)(=O)Cc1cc[c]cc1 + amino radical, [NH2] | 436
C-H: [CH2]P(C)(=O)Cc1ccc(N)cc1 + hydrogen atom, [H] | 430
N-H: CP(C)(=O)Cc1ccc([NH])cc1 + hydrogen atom, [H] | 378
C-H: CP(C)(=O)[CH]c1ccc(N)cc1 + hydrogen atom, [H] | 365
C-P: methyl radical, [CH3] + C[P](=O)Cc1ccc(N)cc1 | 360
C-P: C[P](C)=O + [CH2]c1ccc(N)cc1 | 308

O=C(O)c1ccncc1:

C-H: O=C(O)c1[c]cncc1 + hydrogen atom, [H] | 479
O-H: [O]C(=O)c1ccncc1 + hydrogen atom, [H] | 462
C-O: O=[C]c1ccncc1 + hydroxyl radical, [OH] | 461
C-H: O=C(O)c1c[c]ncc1 + hydrogen atom, [H] | 451
C-C: O=[C]O + [c]1ccncc1 | 437

N#CCC=NCB(O)O:

B-O: N#CCC=NC[B]O + hydroxyl radical, [OH] | 647
O-H: N#CCC=NCB([O])O + hydrogen atom, [H] | 501
C-C: [C]#N + [CH2]C=NCB(O)O | 448
C-H: N#CC[C]=NCB(O)O + hydrogen atom, [H] | 411
C-B: [CH2]N=CCC#N + O[B]O | 390
C-H: N#CCC=N[CH]B(O)O + hydrogen atom, [H] | 355
C-H: N#C[CH]C=NCB(O)O + hydrogen atom, [H] | 352
C-C: [CH2]C#N + [CH]=NCB(O)O | 340
C-N: [N]=CCC#N + [CH2]B(O)O | 310